Isomers of C8H10N2O, computed (gas phase, 298.15 K, machine-learned potential, ±0.5 kcal/mol)

isomer	ΔH relative to the lowest isomer listed (kcal/mol)
NC(=O)Cc1cccc(N)c1	0.0
CNC(=O)Nc1ccccc1	5.3
NC(=O)CNc1ccccc1	7.3
CC(=O)Nc1ccncc1C	7.4
Oc1ccnc(C2CCC2)n1	28.7
COC(=N)Cc1ccncc1	29.7
N#C[C@H]1CC(=O)N(C2CC2)C1	38.4
C/N=C(/CO)c1ccncc1	38.9
COCc1ccc(CC#N)[nH]1	41.7
NC[C@H]1O[C@@H]1c1ccncc1	50.0
CC(C)(C)c1cc(C#N)on1	56.4
O/N=C/CCc1ccncc1	59.4